**Conformers (calculated, gas phase, atoms numbered as in the SMILES, hydrogens last, ±0.004 eV)**

Cl[C@@H]1CN[C@]23CCC[C@@H](Nc4ccccc4)[C@@H]2C[C@@H]13:

conformer,shape,relative energy (eV)
1,C8-C9-N10-C11 -84°; C9-N10-C11-C12 -163°,0.000
2,C8-C9-N10-C11 179°; C9-N10-C11-C12 -160°,0.031
3,C8-C9-N10-C11 -84°; C9-N10-C11-C12 19°,0.037
4,C8-C9-N10-C11 -63°; C9-N10-C11-C12 166°,0.050
5,C8-C9-N10-C11 177°; C9-N10-C11-C12 -159°,0.061

Cl[C@@H]1CN[C@]23CCC[C@@H](Nc4ccccc4)[C@H]2C[C@H]13:

conformer,shape,relative energy (eV)
1,C8-C9-N10-C11 -63°; C9-N10-C11-C12 -26°,0.000
2,C8-C9-N10-C11 -149°; C9-N10-C11-C12 -15°,0.014
3,C8-C9-N10-C11 -147°; C9-N10-C11-C12 -24°,0.056
4,C8-C9-N10-C11 -149°; C9-N10-C11-C12 -14°,0.083
5,C8-C9-N10-C11 -62°; C9-N10-C11-C12 -27°,0.089

FCSSCc1cccs1:

conformer,shape,relative energy (eV)
1,F1-C2-S3-S4 80°; C2-S3-S4-C5 91°; S3-S4-C5-C6 -61°; S4-C5-C6-C7 100°,0.000
2,F1-C2-S3-S4 76°; C2-S3-S4-C5 -82°; S3-S4-C5-C6 -56°; S4-C5-C6-C7 103°,0.012
3,F1-C2-S3-S4 -75°; C2-S3-S4-C5 83°; S3-S4-C5-C6 174°; S4-C5-C6-C7 96°,0.035
4,F1-C2-S3-S4 75°; C2-S3-S4-C5 -85°; S3-S4-C5-C6 -177°; S4-C5-C6-C7 84°,0.039
5,F1-C2-S3-S4 -75°; C2-S3-S4-C5 83°; S3-S4-C5-C6 62°; S4-C5-C6-C7 75°,0.049

CC(=O)NN1CCO[C@@H](c2ccccc2)C1:

conformer,shape,relative energy (eV)
1,C1-C2-N4-N5 4°; C2-N4-N5-C6 113°; O8-C9-C10-C11 36°; N4 on N5 equatorial; C10 on C9 equatorial,0.000
2,C1-C2-N4-N5 13°; C2-N4-N5-C6 -133°; O8-C9-C10-C11 -160°; N4 on N5 axial; C10 on C9 equatorial,0.112
3,C1-C2-N4-N5 -179°; C2-N4-N5-C6 70°; O8-C9-C10-C11 -155°,0.258
4,C1-C2-N4-N5 177°; C2-N4-N5-C6 72°; O8-C9-C10-C11 -151°,0.258
5,C1-C2-N4-N5 -178°; C2-N4-N5-C6 -61°; O8-C9-C10-C11 34°,0.280

CC(C)CC(=O)N(C)C:

conformer,shape,relative energy (eV)
1,C1-C2-C4-C5 -167°; C2-C4-C5-O6 10°; C4-C5-N7-C8 175°,0.000
2,C1-C2-C4-C5 179°; C2-C4-C5-O6 100°; C4-C5-N7-C8 -178°,0.018
3,C1-C2-C4-C5 64°; C2-C4-C5-O6 0°; C4-C5-N7-C8 -175°,0.066
4,C1-C2-C4-C5 59°; C2-C4-C5-O6 -82°; C4-C5-N7-C8 -1°,0.077

C=C[C@@H]1C[C@@H](NC(C)=O)C(=O)O1:

conformer,shape,relative energy (eV)
1,C1-C2-C3-C4 116°; C4-C5-N6-C7 -73°; C5-N6-C7-C8 -172°,0.000
2,C1-C2-C3-C4 -12°; C4-C5-N6-C7 -74°; C5-N6-C7-C8 -172°,0.034
3,C1-C2-C3-C4 -124°; C4-C5-N6-C7 -75°; C5-N6-C7-C8 -171°,0.038
4,C1-C2-C3-C4 -12°; C4-C5-N6-C7 -76°; C5-N6-C7-C8 -172°,0.042
5,C1-C2-C3-C4 113°; C4-C5-N6-C7 68°; C5-N6-C7-C8 169°,0.088